Calculated positions (bohr), a relaxed molecule. Atoms in the order of the SMILES, hydrogens last

**CC(=O)CCN(C)/C=C\C1CCC1**

atom x y z
C1 4.835 0.991 2.031
C2 4.885 -1.844 2.143
O3 4.998 -2.998 4.118
C4 4.740 -3.261 -0.351
C5 2.220 -4.641 -0.494
N6 0.135 -2.851 -0.370
C7 -2.245 -4.088 0.268
C8 -0.024 -1.314 -2.553
C9 -1.126 0.960 -2.594
C10 -2.252 2.251 -0.372
C11 -5.116 2.899 -0.387
C12 -4.474 5.389 0.987
C13 -1.747 5.113 -0.009
H14 6.461 1.674 0.962
H15 4.855 1.782 3.924
H16 3.144 1.590 1.013
H17 4.948 -1.971 -1.942
H18 6.278 -4.631 -0.406
H19 2.074 -5.901 1.128
H20 2.129 -5.801 -2.218
H21 -2.782 -5.524 -1.129
H22 -3.746 -2.690 0.368
H23 -2.061 -4.993 2.108
H24 0.813 -2.079 -4.272
H25 -1.218 1.940 -4.392
H26 -1.775 1.231 1.355
H27 -5.758 3.257 -2.312
H28 -6.404 1.576 0.518
H29 -4.546 5.153 3.030
H30 -5.526 7.075 0.465
H31 -1.525 6.043 -1.835
H32 -0.191 5.660 1.220